## Bond lengths and angles of S=C(NBr)NCCl (computed, gas phase, atoms numbered as in the SMILES, hydrogens last)

bond: length (Å)
S1=C2: 1.656
C2-N3: 1.383
N3-Br4: 1.878
C2-N5: 1.335
N5-C6: 1.443
C6-Cl7: 1.772

angle: value (degrees)
S1-C2-N3: 118.5
S1-C2-N5: 124.4
N3-C2-N5: 116.9
C2-N3-Br4: 119.6
C2-N5-C6: 120.9
N5-C6-Cl7: 108.1